## Calculated acidities (isolated molecules, 298.15 K, ±0.5 kcal/mol)

### C=C(C)CC(C=O)C1CC1

ion formed	atom	deprotonation enthalpy (kcal/mol)
C=C(C)C[C-](C=O)C1CC1	C	357.0

### C=C(C)CC(C=O)OC(F)(F)F

ion formed	atom	deprotonation enthalpy (kcal/mol)
C=C(C)C[C-](C=O)OC(F)(F)F	C	348.7

### C=C(C)CC(C=O)c1ccc(C)cc1

ion formed	atom	deprotonation enthalpy (kcal/mol)
C=C(C)C[C-](C=O)c1ccc(C)cc1	C	346.4

### C=CC(C)C=O

ion formed	atom	deprotonation enthalpy (kcal/mol)
C=C[C-](C)C=O	C	346.7

### C=CC(C=O)CC#N

ion formed	atom	deprotonation enthalpy (kcal/mol)
C=C[C-](C=O)CC#N	C	337.9
C=CC(C=O)[CH-]C#N	C	360.3

### C=CC(C=O)CCO

ion formed	atom	deprotonation enthalpy (kcal/mol)
C=C[C-](C=O)CCO	C	341.4